**Torsional energies, computed (gas phase, the rest relaxed at each angle, atoms numbered as in the SMILES, hydrogens last, ±0.1 kcal/mol)**

O=C1C=CC[C@@H](c2ccco2)C1

{"c5_c6_c7_c8_angle_degrees": 0, "relative_energy_kcal_per_mol": 1.3}
{"c5_c6_c7_c8_angle_degrees": 30, "relative_energy_kcal_per_mol": 1.7}
{"c5_c6_c7_c8_angle_degrees": 60, "relative_energy_kcal_per_mol": 2.3}
{"c5_c6_c7_c8_angle_degrees": 90, "relative_energy_kcal_per_mol": 1.1}
{"c5_c6_c7_c8_angle_degrees": 120, "relative_energy_kcal_per_mol": 0.0}
{"c5_c6_c7_c8_angle_degrees": 150, "relative_energy_kcal_per_mol": 0.8}
{"c5_c6_c7_c8_angle_degrees": 180, "relative_energy_kcal_per_mol": 2.5}
{"c5_c6_c7_c8_angle_degrees": 210, "relative_energy_kcal_per_mol": 2.8}
{"c5_c6_c7_c8_angle_degrees": 240, "relative_energy_kcal_per_mol": 2.2}
{"c5_c6_c7_c8_angle_degrees": 270, "relative_energy_kcal_per_mol": 2.2}
{"c5_c6_c7_c8_angle_degrees": 300, "relative_energy_kcal_per_mol": 2.4}
{"c5_c6_c7_c8_angle_degrees": 330, "relative_energy_kcal_per_mol": 1.9}

C[C@@H](N)C=O

{"c1_c2_c4_o5_angle_degrees": 0, "relative_energy_kcal_per_mol": 1.3}
{"c1_c2_c4_o5_angle_degrees": 30, "relative_energy_kcal_per_mol": 1.7}
{"c1_c2_c4_o5_angle_degrees": 60, "relative_energy_kcal_per_mol": 1.9}
{"c1_c2_c4_o5_angle_degrees": 90, "relative_energy_kcal_per_mol": 1.4}
{"c1_c2_c4_o5_angle_degrees": 120, "relative_energy_kcal_per_mol": 1.0}
{"c1_c2_c4_o5_angle_degrees": 150, "relative_energy_kcal_per_mol": 1.7}
{"c1_c2_c4_o5_angle_degrees": 180, "relative_energy_kcal_per_mol": 2.4}
{"c1_c2_c4_o5_angle_degrees": 210, "relative_energy_kcal_per_mol": 0.8}
{"c1_c2_c4_o5_angle_degrees": 240, "relative_energy_kcal_per_mol": 0.0}
{"c1_c2_c4_o5_angle_degrees": 270, "relative_energy_kcal_per_mol": 0.9}
{"c1_c2_c4_o5_angle_degrees": 300, "relative_energy_kcal_per_mol": 2.5}
{"c1_c2_c4_o5_angle_degrees": 330, "relative_energy_kcal_per_mol": 2.1}

c1cc(C2=NCCO2)ccn1

{"c2_c3_c4_n5_angle_degrees": 0, "relative_energy_kcal_per_mol": 0.0}
{"c2_c3_c4_n5_angle_degrees": 30, "relative_energy_kcal_per_mol": 1.0}
{"c2_c3_c4_n5_angle_degrees": 60, "relative_energy_kcal_per_mol": 3.7}
{"c2_c3_c4_n5_angle_degrees": 90, "relative_energy_kcal_per_mol": 5.5}
{"c2_c3_c4_n5_angle_degrees": 120, "relative_energy_kcal_per_mol": 3.7}
{"c2_c3_c4_n5_angle_degrees": 150, "relative_energy_kcal_per_mol": 1.0}
{"c2_c3_c4_n5_angle_degrees": 180, "relative_energy_kcal_per_mol": 0.0}
{"c2_c3_c4_n5_angle_degrees": 210, "relative_energy_kcal_per_mol": 1.0}
{"c2_c3_c4_n5_angle_degrees": 240, "relative_energy_kcal_per_mol": 3.7}
{"c2_c3_c4_n5_angle_degrees": 270, "relative_energy_kcal_per_mol": 5.5}
{"c2_c3_c4_n5_angle_degrees": 300, "relative_energy_kcal_per_mol": 3.7}
{"c2_c3_c4_n5_angle_degrees": 330, "relative_energy_kcal_per_mol": 1.0}